# Geometry, computed (isolated molecules, Å, at the energy minimum)

## C[Si](C)(C)c1cc(SC[C@H]2CC[C@@H]3CC[C@H]3C2)ncn1, C16H26N2SSi

46
C[Si](C)(C)c1cc(SC[C@H]2CC[C@@H]3CC[C@H]3C2)ncn1
C -0.0546 -5.5113 1.2614
Si -0.8241 -4.3640 2.5106
C -2.6855 -4.5041 2.4926
C -0.1438 -4.6903 4.2133
C -0.3423 -2.5990 2.0405
C -1.2388 -1.5954 1.7167
C -0.7239 -0.3311 1.3983
S -1.8528 0.9499 1.0086
C -0.7206 2.3126 0.6524
C -0.0849 2.2609 -0.7321
C -1.1313 2.5255 -1.8293
C -0.5671 2.5484 -3.2610
C 0.5727 3.5363 -3.2303
C 1.7258 3.7975 -4.2227
C 2.6102 4.0750 -2.9695
C 1.6328 3.1611 -2.2004
C 1.1148 3.2279 -0.7853
N 0.5837 -0.0912 1.3979
C 1.3690 -1.1276 1.7212
N 0.9960 -2.3556 2.0407
H -0.2448 -6.5539 1.5208
H -0.4536 -5.3339 0.2621
H 1.0242 -5.3593 1.2265
H -3.1453 -3.8035 3.1912
H -2.9920 -5.5095 2.7852
H -3.0944 -4.3110 1.4997
H 0.9262 -4.4824 4.2317
H -0.6248 -4.0584 4.9605
H -0.2959 -5.7312 4.5028
H -2.3061 -1.7717 1.7076
H -1.3252 3.2143 0.7680
H 0.0420 2.3018 1.4286
H 0.3154 1.2527 -0.8735
H -1.9211 1.7768 -1.7438
H -1.5968 3.4980 -1.6301
H -0.1993 1.5569 -3.5389
H -1.3563 2.8177 -3.9654
H 0.1752 4.5172 -2.9417
H 2.0430 2.8795 -4.7182
H 1.6067 4.5882 -4.9599
H 3.6607 3.7958 -3.0043
H 2.5172 5.1152 -2.6564
H 1.9353 2.1279 -2.4095
H 0.7897 4.2464 -0.5474
H 1.8513 2.9277 -0.0365
H 2.4330 -0.9268 1.7174

Rotational constants (GHz): 0.659, 0.106, 0.102

## C[Si](C)(C)c1cc(Sc2cncnc2)cc(F)c1C#N, C14H14FN3SSi

34
C[Si](C)(C)c1cc(Sc2cncnc2)cc(F)c1C#N
C 1.2265 -1.2771 -2.9977
Si 0.8673 -1.4664 -1.1800
C 0.7400 -3.2603 -0.6940
C 2.1945 -0.6262 -0.1710
C -0.7784 -0.6093 -0.7801
C -0.7979 0.4476 0.1314
C -1.9821 1.1025 0.4727
S -2.0736 2.4481 1.6137
C -0.4169 2.5410 2.2052
C 0.4912 3.4571 1.6850
N 1.7444 3.5436 2.1317
C 2.0758 2.6969 3.1061
N 1.2909 1.7875 3.6882
C 0.0413 1.7212 3.2337
C -3.1892 0.7098 -0.1047
C -3.1717 -0.3287 -1.0103
F -4.3212 -0.7107 -1.5680
C -2.0007 -0.9973 -1.3601
C -2.0734 -2.0688 -2.3072
N -2.0969 -2.9396 -3.0709
H 0.4550 -1.7451 -3.6087
H 2.1789 -1.7508 -3.2416
H 1.2940 -0.2250 -3.2768
H -0.0330 -3.7766 -1.2624
H 1.6880 -3.7680 -0.8803
H 0.5097 -3.3602 0.3674
H 3.1562 -1.0980 -0.3801
H 2.2900 0.4330 -0.4148
H 2.0130 -0.7156 0.9014
H 0.1299 0.7644 0.5833
H 0.1988 4.1328 0.8910
H 3.0931 2.7543 3.4678
H -0.6175 0.9938 3.6918
H -4.1262 1.1901 0.1382

Rotational constants (GHz): 0.422, 0.202, 0.150

## C[Si](C)(C)c1cc2c(C(=O)Cn3cc(NO)cc3O)ncnc2[nH]1, C15H19N5O3Si

43
C[Si](C)(C)c1cc2c(C(=O)Cn3cc(NO)cc3O)ncnc2[nH]1
C 1.9207 5.2923 -0.1140
Si 0.5493 4.2178 0.5536
C -1.1028 4.8665 -0.0189
C 0.6217 4.0905 2.4070
C 0.7804 2.4869 -0.1261
C 0.8591 1.2999 0.5659
C 1.0257 0.2537 -0.3921
C 1.1544 -1.1329 -0.4097
C 1.1692 -1.9253 0.8641
O 1.2617 -1.3517 1.9279
C 1.0449 -3.4379 0.7868
N -0.2363 -3.8294 0.2636
C -1.4380 -3.7695 0.9622
C -2.4113 -4.2284 0.1196
N -3.7804 -4.4253 0.4139
O -4.1130 -3.7295 1.6178
C -1.8164 -4.5606 -1.1335
C -0.4782 -4.2934 -1.0015
O 0.5304 -4.4487 -1.8836
N 1.2960 -1.7857 -1.5713
C 1.3084 -1.0719 -2.7074
N 1.1879 0.2458 -2.8320
C 1.0458 0.8691 -1.6690
N 0.8967 2.2034 -1.4871
H 1.8221 6.3153 0.2520
H 2.8978 4.9172 0.1913
H 1.9046 5.3335 -1.2046
H -1.2641 5.8829 0.3434
H -1.9168 4.2426 0.3505
H -1.1687 4.8902 -1.1077
H 0.4857 5.0731 2.8607
H -0.1623 3.4364 2.7895
H 1.5828 3.6978 2.7394
H 0.8107 1.1847 1.6334
H 1.8210 -3.8527 0.1455
H 1.1691 -3.8217 1.7975
H -1.4856 -3.4118 1.9731
H -4.3433 -3.9781 -0.2997
H -4.4353 -4.4365 2.1804
H -2.2967 -4.9547 -2.0110
H 0.9944 -3.5874 -1.9101
H 1.4245 -1.6369 -3.6218
H 0.8838 2.8702 -2.2379

Rotational constants (GHz): 0.373, 0.110, 0.099

## C[Si](C)(C)c1cc2c([nH]1)CCC2, C10H17NSi

29
C[Si](C)(C)c1cc2c([nH]1)CCC2
C -2.6507 0.8458 -1.8760
Si -1.1346 1.5760 -1.0734
C -0.0340 2.3660 -2.3631
C -1.6231 2.8849 0.1704
C -0.2324 0.1977 -0.2233
C -0.5641 -1.1506 -0.1500
C 0.4235 -1.7950 0.6377
C 1.3257 -0.8420 1.0170
N 0.9461 0.3579 0.4980
C 2.4914 -1.3692 1.7835
C 1.9609 -2.7824 2.1490
C 0.8592 -3.1485 1.1166
H -2.3800 0.0846 -2.6084
H -3.2215 1.6194 -2.3920
H -3.3043 0.3850 -1.1347
H 0.8786 2.7650 -1.9162
H -0.5449 3.1920 -2.8609
H 0.2595 1.6404 -3.1222
H -0.7482 3.2951 0.6787
H -2.2840 2.4711 0.9324
H -2.1398 3.7148 -0.3148
H -1.4306 -1.5904 -0.6165
H 1.4175 1.2321 0.6360
H 2.7467 -0.7910 2.6717
H 3.3866 -1.4254 1.1583
H 2.7577 -3.5227 2.1905
H 1.5055 -2.7315 3.1376
H 1.2684 -3.7445 0.2972
H 0.0647 -3.7349 1.5770

Rotational constants (GHz): 1.883, 0.421, 0.388

## C[Si](C)(C)c1cc2c(cn1)C[C@H](Cl)[C@H]2Cl, C11H15Cl2NSi

30
C[Si](C)(C)c1cc2c(cn1)C[C@H](Cl)[C@H]2Cl
C 0.7616 -2.9414 -1.4107
Si 1.5334 -1.2399 -1.4307
C 1.5965 -0.5586 -3.1639
C 3.2401 -1.2830 -0.6842
C 0.4712 -0.0790 -0.3919
C -0.6999 -0.4630 0.2702
C -1.3773 0.4955 1.0044
C -0.8932 1.7944 1.0654
C 0.2746 2.0985 0.3803
N 0.9434 1.1883 -0.3304
C -1.7913 2.6622 1.9048
C -2.6042 1.6288 2.6930
Cl -1.7308 1.1877 4.1953
C -2.6443 0.3836 1.7980
Cl -4.0638 0.5029 0.6949
H 1.3591 -3.6380 -2.0007
H -0.2444 -2.9310 -1.8334
H 0.6986 -3.3394 -0.3965
H 1.9483 0.4731 -3.1427
H 2.2740 -1.1383 -3.7925
H 0.6104 -0.5691 -3.6293
H 3.2187 -1.6920 0.3266
H 3.6487 -0.2738 -0.6306
H 3.9161 -1.8958 -1.2823
H -1.0576 -1.4828 0.2078
H 0.6960 3.0966 0.4019
H -1.2621 3.3485 2.5606
H -2.4649 3.2417 1.2689
H -3.5908 1.9625 2.9932
H -2.7663 -0.5389 2.3544

Rotational constants (GHz): 0.753, 0.228, 0.210

## C[Si](C)(C)c1cc2c(cn1)C[C@H](Cl)[C@@H]2Cl, C11H15Cl2NSi

30
C[Si](C)(C)c1cc2c(cn1)C[C@H](Cl)[C@@H]2Cl
C 3.1228 1.2256 0.2687
Si 1.9115 1.0208 -1.1390
C 1.4682 2.6750 -1.8729
C 2.6056 -0.1094 -2.4479
C 0.3276 0.2409 -0.4760
C 0.1107 -0.0900 0.8656
C -1.1077 -0.6521 1.2099
C -2.0726 -0.8708 0.2336
C -1.7800 -0.5175 -1.0766
N -0.6131 0.0264 -1.4262
C -3.3071 -1.4883 0.8318
C -2.7356 -2.0603 2.1319
Cl -3.9497 -2.4067 3.3697
C -1.6295 -1.0800 2.5515
Cl -2.2775 0.3540 3.4099
H 4.0526 1.6671 -0.0938
H 3.3717 0.2673 0.7272
H 2.7289 1.8817 1.0462
H 0.6959 2.5510 -2.6323
H 1.0862 3.3551 -1.1107
H 2.3357 3.1435 -2.3401
H 2.9223 -1.0621 -2.0218
H 1.8465 -0.3126 -3.2036
H 3.4670 0.3432 -2.9411
H 0.8770 0.0919 1.6079
H -2.4967 -0.6741 -1.8741
H -3.7644 -2.2573 0.2133
H -4.0596 -0.7305 1.0559
H -2.2411 -3.0071 1.9171
H -0.8957 -1.5246 3.2158

Rotational constants (GHz): 1.016, 0.200, 0.184